**Electron affinities of radicals, calculated (isolated molecules, 298.15 K, ±0.6 kcal/mol)**

radical: anion | electron affinity (kcal/mol)
- [CH2]S(=O)(=O)c1cc(C=O)[nH]n1: [CH2-]S(=O)(=O)c1cc(C=O)[nH]n1 | 59.4
- CS(=O)(=O)C1=N[N]C(C=O)=C1: CS(=O)(=O)c1cc(C=O)[n-]n1 | 104.8
- CCOC1CCC[C](C(=O)c2cc3c([nH]2)CC(NC)C3)C1: CCOC1CCC[C-](C(=O)c2cc3c([nH]2)CC(NC)C3)C1 | 42.5
- CCOC1CCCC(C(=O)C2=CC3=C(CC(NC)C3)[N]2)C1: CCOC1CCCC(C(=O)c2cc3c([n-]2)CC(NC)C3)C1 | 64.8
- CCOC1CCCC(C(=O)c2cc3c([nH]2)CC([N]C)C3)C1: CCOC1CCCC(C(=O)c2cc3c([nH]2)CC([N-]C)C3)C1 | 28.7
- N#C[CH][SiH2]C[N+](=O)[O-]: N#C[CH-][SiH2]C[N+](=O)[O-] | 66.0
- [CH2]C(=O)NCC(C)OC(=O)CCC(=O)O: [CH2-]C(=O)NCC(C)OC(=O)CCC(=O)O | 42.6
- CC(=O)NCC(C)OC(=O)C[CH]C(=O)O: CC(=O)NCC(C)OC(=O)C[CH-]C(=O)O | 59.7
- CC(=O)NCC(C)OC(=O)CCC([O])=O: CC(=O)NCC(C)OC(=O)CCC(=O)[O-] | 99.3
- [O]OCC=Cc1ccncc1: [O-]OCC=Cc1ccncc1 | 39.1
- C[N]S(=O)(=O)c1cccc(N(C)C)c1: C[N-]S(=O)(=O)c1cccc(N(C)C)c1 | 67.9